# Computed vibrations (gas phase, harmonic)

## C#C[C@@H]1c2ncsc2[C@H](CO)[C@H]1C, C10H11NOS

Harmonic vibrations (cm^-1): 51, 83, 95, 129, 145, 148, 222, 265, 298, 311, 321, 352, 403, 450, 456, 522, 564, 585, 610, 650, 651, 688, 737, 784, 811, 855, 868, 937, 979, 990, 1031, 1044, 1053, 1090, 1126, 1144, 1197, 1207, 1212, 1261, 1283, 1300, 1322, 1357, 1379, 1400, 1407, 1414, 1417, 1437, 1504, 1506, 1512, 1569, 2170, 3025, 3031, 3055, 3060, 3067, 3100, 3109, 3118, 3230, 3462, 3829
Zero-point energy: 5.169 eV
Entropy at 298.15 K (vibrations below 60 cm^-1 counted as 60): 459.6 J/(mol K)
Rotational constants (GHz): 0.834, 0.677, 0.548

## C#C[C@@H]1c2nonc2[C@@H]1N, C6H5N3O

Harmonic vibrations (cm^-1): 76, 117, 135, 228, 284, 302, 370, 459, 485, 591, 611, 659, 663, 682, 702, 729, 741, 828, 846, 868, 1010, 1048, 1095, 1124, 1159, 1236, 1239, 1314, 1414, 1425, 1552, 1609, 1671, 2176, 3094, 3104, 3459, 3514, 3604
Zero-point energy: 2.865 eV
Entropy at 298.15 K (vibrations below 60 cm^-1 counted as 60): 380.8 J/(mol K)
Rotational constants (GHz): 2.494, 1.151, 0.884

## C#C[C@@H]1c2nonc2[C@H]1N, C6H5N3O

Harmonic vibrations (cm^-1): 80, 119, 132, 207, 269, 296, 392, 421, 475, 557, 590, 655, 662, 668, 720, 740, 803, 821, 862, 894, 1010, 1048, 1111, 1135, 1164, 1212, 1244, 1321, 1404, 1419, 1540, 1605, 1670, 2183, 3087, 3118, 3463, 3518, 3609
Zero-point energy: 2.865 eV
Entropy at 298.15 K (vibrations below 60 cm^-1 counted as 60): 382.9 J/(mol K)
Rotational constants (GHz): 2.114, 1.188, 0.830